Calculated positions (Å), relaxed molecules. Atoms in the order of the SMILES, hydrogens last

atom x y z
C1 1.106 -0.750 2.035
C2 0.839 0.238 0.898
C3 1.807 -0.034 -0.250
C4 1.070 1.651 1.436
C5 -0.641 0.096 0.420
C6 -0.961 -1.297 -0.031
C7 -1.396 -1.617 -1.251
C8 -1.643 -0.601 -2.304
Br9 -3.534 -0.784 -2.911
C10 -1.436 0.797 -1.854
C11 -1.000 1.103 -0.630
H12 2.099 -0.574 2.452
H13 1.074 -1.783 1.694
H14 0.379 -0.628 2.839
H15 2.836 0.070 0.097
H16 1.679 -1.043 -0.641
H17 1.652 0.669 -1.068
H18 0.350 1.895 2.219
H19 2.069 1.722 1.867
H20 0.997 2.404 0.654
H21 -1.251 0.308 1.308
H22 -0.823 -2.093 0.689
H23 -1.601 -2.648 -1.507
H24 -1.107 -0.821 -3.224
H25 -1.672 1.579 -2.563
H26 -0.891 2.148 -0.371

SMILES: CC(C)(C)[C@@H]1C=C[C@@H](Br)C=C1


atom x y z
C1 2.069 -0.980 -0.589
N2 0.775 -0.665 0.006
C3 0.759 -1.029 1.386
C4 -0.052 -0.505 2.310
C5 -1.073 0.589 2.120
C6 -0.456 1.948 1.810
O7 0.073 2.018 0.495
C8 -0.338 -1.300 -0.725
C9 -0.462 -0.850 -2.173
C10 -0.550 0.658 -2.348
O11 -1.615 1.211 -1.599
H12 2.252 -2.063 -0.620
H13 2.119 -0.590 -1.601
H14 2.856 -0.510 -0.002
H15 1.472 -1.795 1.682
H16 0.054 -0.907 3.308
H17 -1.656 0.680 3.037
H18 -1.778 0.345 1.322
H19 -1.219 2.722 1.881
H20 0.324 2.175 2.544
H21 0.488 1.154 0.297
H22 -1.255 -1.043 -0.201
H23 -0.230 -2.393 -0.688
H24 0.362 -1.234 -2.778
H25 -1.374 -1.303 -2.567
H26 0.394 1.129 -2.065
H27 -0.719 0.882 -3.402
H28 -1.214 1.659 -0.840

SMILES: CN(/C=C\CCO)CCCO


atom x y z
N1 -0.362 3.114 -0.206
C2 0.150 1.931 0.443
C3 -0.178 0.608 -0.218
O4 -0.844 0.570 -1.256
C5 0.314 -0.605 0.412
C6 0.043 -1.813 -0.133
O7 -0.662 -2.005 -1.243
C8 0.521 -3.090 0.478
O9 1.181 -3.131 1.486
H10 -1.367 3.047 -0.297
H11 -0.008 3.164 -1.153
H12 -0.221 1.882 1.470
H13 1.238 1.995 0.527
H14 0.898 -0.569 1.319
H15 -0.922 -1.105 -1.555
H16 0.220 -3.995 -0.073

SMILES: NCC(=O)/C=C(\O)C=O


atom x y z
C1 -2.153 1.699 0.049
Si2 -2.046 -0.163 0.166
C3 -2.954 -0.929 -1.277
C4 -2.821 -0.734 1.770
C5 -0.248 -0.692 0.105
C6 0.610 -0.176 1.259
C7 2.087 -0.564 1.131
C8 2.727 0.008 -0.079
C9 3.285 -0.530 -1.192
C10 3.703 0.567 -2.014
C11 3.363 1.688 -1.337
O12 2.765 1.370 -0.155
H13 -1.649 2.184 0.886
H14 -1.691 2.060 -0.871
H15 -3.193 2.031 0.053
H16 -2.925 -2.018 -1.232
H17 -4.002 -0.624 -1.289
H18 -2.509 -0.623 -2.226
H19 -2.727 -1.814 1.891
H20 -2.350 -0.259 2.631
H21 -3.885 -0.489 1.797
H22 -0.201 -1.787 0.075
H23 0.177 -0.351 -0.846
H24 0.543 0.913 1.318
H25 0.232 -0.563 2.208
H26 2.183 -1.650 1.079
H27 2.632 -0.231 2.019
H28 3.384 -1.582 -1.400
H29 4.189 0.525 -2.973
H30 3.472 2.737 -1.541

SMILES: C[Si](C)(C)CCCc1ccco1


atom x y z
O1 2.932 0.136 -3.230
C2 3.091 -0.439 -2.185
N3 2.266 -0.229 -1.093
C4 2.465 -0.865 0.112
O5 3.360 -1.640 0.348
N6 1.478 -0.609 1.064
O7 0.797 0.605 0.897
C8 -0.573 0.443 0.711
C9 -1.274 1.637 0.596
C10 -2.647 1.594 0.392
C11 -3.308 0.372 0.305
C12 -2.585 -0.807 0.424
C13 -1.206 -0.786 0.629
H14 3.881 -1.169 -1.986
H15 1.527 0.450 -1.183
H16 1.841 -0.668 2.005
H17 -0.743 2.575 0.667
H18 -3.198 2.519 0.301
H19 -4.375 0.341 0.146
H20 -3.090 -1.760 0.357
H21 -0.642 -1.699 0.722

SMILES: O=CNC(=O)NOc1ccccc1


atom x y z
C1 2.577 2.198 0.490
C2 2.532 0.883 0.302
C3 2.024 0.217 -0.941
O4 1.449 1.171 -1.777
C5 1.104 0.643 -3.046
O6 1.124 -0.834 -0.633
C7 -0.001 -0.420 0.053
C8 -0.654 -1.294 0.825
N9 -1.787 -1.023 1.596
C10 -2.798 -2.061 1.520
C11 -2.333 0.306 1.441
H12 2.232 2.881 -0.272
H13 2.961 2.611 1.412
H14 2.874 0.197 1.066
H15 2.837 -0.298 -1.463
H16 0.367 -0.153 -2.953
H17 0.689 1.464 -3.622
H18 1.990 0.253 -3.554
H19 -0.296 0.607 -0.102
H20 -0.283 -2.308 0.901
H21 -3.293 -2.093 0.541
H22 -2.336 -3.029 1.703
H23 -3.552 -1.887 2.286
H24 -3.186 0.419 2.105
H25 -2.661 0.506 0.410
H26 -1.581 1.046 1.712

SMILES: C=C[C@H](OC)O/C=C/N(C)C


atom x y z
C1 -0.245 -0.311 -2.752
C2 -0.884 0.118 -1.439
C3 -1.965 -0.887 -1.030
C4 -1.504 1.511 -1.601
C5 0.180 0.183 -0.347
O6 1.361 0.008 -0.604
C7 -0.272 0.476 1.034
C8 0.440 0.185 2.132
C9 1.787 -0.494 2.166
N10 2.026 -0.977 3.494
O11 2.810 0.409 1.770
H12 0.527 0.391 -3.059
H13 -1.009 -0.356 -3.529
H14 0.217 -1.292 -2.661
H15 -2.718 -0.946 -1.817
H16 -2.464 -0.599 -0.107
H17 -1.541 -1.882 -0.893
H18 -0.746 2.246 -1.873
H19 -2.248 1.479 -2.397
H20 -2.002 1.849 -0.693
H21 -1.246 0.930 1.153
H22 0.017 0.436 3.099
H23 1.780 -1.351 1.489
H24 2.901 -1.481 3.516
H25 2.127 -0.189 4.123
H26 2.672 0.545 0.823

SMILES: CC(C)(C)C(=O)/C=C\[C@H](N)O